**Reaction enthalpies from bond strengths (calculated, gas phase, 298.15 K, bond dissociation enthalpies in kJ/mol, machine-learned potential, ±2 kJ/mol)**

CC(=O)C1CC(C#N)C(=O)O1 + methane (C) -> CC(=O)C1CC(C)C(=O)O1 + hydrogen cyanide (C#N): ΔH 10 kJ/mol
  broken: C-C in CC(=O)C1CC(C#N)C(=O)O1 457, C-H in methane (C) 438
  formed: C-C in CC(=O)C1CC(C)C(=O)O1 357, C-H in hydrogen cyanide (C#N) 528

CC(=O)C1CC(C(=O)O)C(=O)O1 + hydrogen chloride (Cl) -> O=C(O)Cl + CC(=O)C1CCC(=O)O1: ΔH 36 kJ/mol
  broken: C-C in CC(=O)C1CC(C(=O)O)C(=O)O1 355, Cl-H in hydrogen chloride (Cl) 431
  formed: C-Cl in O=C(O)Cl 352, C-H in CC(=O)C1CCC(=O)O1 398